## Bond strengths, computed (isolated molecules, 298.15 K, ±0.4 kcal/mol)

### C#CCC1OC1Cl

bond,radicals formed,bond dissociation enthalpy (kcal/mol)
C-C,C#C[CH2] + ClC1[CH]O1,84.7
C-H,C#C[CH]C1OC1Cl + [H] (hydrogen atom),87.4
C-Cl,C#CCC1[CH]O1 + [Cl] (chlorine atom),89.2
C-H,C#CCC1O[C]1Cl + [H] (hydrogen atom),102.3
C-H,C#CC[C]1OC1Cl + [H] (hydrogen atom),103.6
C-C,[C]#C + [CH2]C1OC1Cl,121.4
C-H,[C]#CCC1OC1Cl + [H] (hydrogen atom),133.6

### C#CCC1OC1F

bond,radicals formed,bond dissociation enthalpy (kcal/mol)
C-C,C#C[CH2] + FC1[CH]O1,84.6
C-H,C#C[CH]C1OC1F + [H] (hydrogen atom),87.4
C-H,C#CC[C]1OC1F + [H] (hydrogen atom),104.2
C-H,C#CCC1O[C]1F + [H] (hydrogen atom),106.2
C-C,[C]#C + [CH2]C1OC1F,121.4
C-F,C#CCC1[CH]O1 + [F] (fluorine atom),122.0
C-H,[C]#CCC1OC1F + [H] (hydrogen atom),133.6